## Computed geometry (isolated molecules, Å, at the energy minimum)

36
C14H19BrClF
H 1.75 -3.39 -2.19
H -2.98 2.17 0.47
C -0.35 -1.28 -0.67
H 1.24 0.99 -4.34
H 0.87 3.67 1.49
H -1.64 1.74 -0.59
C 0.33 -1.75 -1.98
H 0.38 0.72 -0.76
C -1.92 1.91 0.45
C 0.60 1.56 1.87
C 0.40 -0.10 -0.05
H 2.42 -1.96 -1.44
H -0.50 -2.41 1.21
H 1.16 -4.19 -0.03
H -0.37 -2.42 -2.48
F -1.28 4.14 0.02
H 0.76 2.68 0.03
H -1.38 -0.99 -0.88
C 1.14 -3.10 -0.09
Cl 2.37 1.28 1.99
H -2.20 -0.16 0.94
C -0.13 0.34 1.32
C -1.12 3.11 0.91
H -1.96 0.87 2.33
H -1.02 -3.27 -0.22
C 0.98 0.21 -3.67
H 0.03 -0.47 2.03
Br -1.82 3.76 2.63
C 0.68 -0.68 -2.91
H 1.45 -0.37 0.07
H 1.83 -2.72 0.66
C 0.37 2.82 1.04
C -1.63 0.68 1.30
H 0.28 1.74 2.89
C 1.54 -2.58 -1.49
C -0.28 -2.56 0.16

Structure: C#C[C@H]1CCC[C@H]1C[C@@H]1CC[C@@](F)(Br)C[C@@H]1Cl

36
C14H19BrClF
F -1.98 -2.94 2.67
C 0.90 1.69 -1.05
H 3.08 1.47 -3.65
H -3.89 -1.69 1.57
H -3.20 -0.08 1.68
C 1.91 2.37 -2.03
H 2.54 3.09 -1.52
H -2.84 -0.99 -0.60
H -0.84 0.12 2.95
H -0.12 -1.40 3.50
C 1.10 2.09 0.33
H -2.02 -2.39 0.07
H 0.89 -0.39 1.43
H -0.02 -1.68 -1.40
C 1.72 0.06 -2.66
H 1.45 2.72 2.49
H 0.96 0.21 -3.43
C -2.10 -1.57 2.70
Br -2.99 -1.14 4.39
H -0.11 1.96 -1.34
H 1.35 2.90 -2.80
H 1.80 -0.21 -0.55
C -2.96 -1.13 1.54
C -0.72 -0.94 2.71
C 2.71 1.22 -2.66
H 2.18 -0.91 -2.83
C -0.22 -0.63 -1.15
C 1.08 0.16 -1.27
C 0.00 -1.02 1.37
H 3.56 0.97 -2.03
H -0.93 -0.26 -1.89
H -1.11 0.49 0.44
C 1.29 2.42 1.48
Cl 0.65 -2.68 1.08
C -2.21 -1.33 0.23
C -0.89 -0.57 0.22

Structure: C#C[C@H]1CCC[C@@H]1C[C@H]1CC[C@](F)(Br)C[C@H]1Cl

30
C11H16O3
C 1.66 1.13 2.59
C 4.12 0.92 2.26
C 2.91 0.38 2.27
H 1.89 2.16 2.85
C -0.37 -0.40 -0.03
C -0.93 3.01 1.03
C -2.60 -1.95 -4.52
C -1.23 -2.48 -1.19
H 2.79 -0.67 2.02
H -1.39 -3.55 -1.18
O -1.56 -0.56 -2.57
H -3.38 -1.24 -4.30
C -0.55 1.96 1.75
H 1.16 1.54 0.54
H 1.15 0.68 3.45
H -0.38 3.32 0.15
O -2.16 -2.59 -3.32
H 0.25 -0.06 -0.86
O 0.31 -0.22 1.20
C -1.65 -1.75 -2.40
H -1.77 -1.44 -5.00
C -0.66 -1.86 -0.15
H 4.27 1.97 2.51
H -1.81 3.59 1.29
H -0.37 -2.45 0.71
H -1.11 1.65 2.62
H -2.97 -2.75 -5.15
H -1.29 0.18 -0.06
C 0.67 1.14 1.44
H 5.00 0.34 2.02

Structure: C=CC[C@H](C=C)OC/C=C\C(=O)OC

42
C14H18F3N3O3Si
F -0.45 3.74 -2.81
C -0.36 -1.98 1.61
C 3.75 -2.33 -0.33
C -3.83 0.62 1.84
H 0.51 1.15 1.68
H 0.18 2.34 -0.73
N 4.66 -0.29 1.23
H -0.65 0.99 3.00
C -2.45 0.58 -1.33
H 6.22 -1.58 1.61
F -0.86 1.86 -3.79
H -0.78 -2.87 1.14
C -0.45 1.82 -1.45
H -2.62 0.38 -2.40
C -1.35 -0.35 -0.80
C 1.73 -1.05 -0.99
H -1.06 1.97 1.59
H 0.01 -0.06 -2.46
N -1.86 1.89 -1.08
C -0.13 0.31 -1.44
H -3.40 0.49 -0.81
F 1.14 2.30 -3.11
C 3.00 -1.16 -0.24
O 1.11 0.12 -0.74
Si -1.29 -0.44 1.10
H -3.62 -1.35 1.08
C -0.15 2.43 -2.80
H -1.47 -1.36 -1.18
H -2.35 2.66 -1.52
H 2.99 0.79 0.68
H 3.40 -3.15 -0.95
H 0.69 -1.93 1.34
H -3.55 1.26 2.70
H -0.42 -2.11 2.69
C 3.52 -0.15 0.57
O -4.69 1.00 1.07
C 5.29 -1.45 1.07
C -0.55 1.06 1.92
N 4.90 -2.49 0.32
C -3.07 -0.66 1.72
O 1.30 -1.91 -1.71
H -2.98 -1.10 2.72

Structure: C[Si](C)(CC=O)[C@H]1CN[C@H](C(F)(F)F)[C@H]1OC(=O)c1cncnc1